A distorted molecule: calculated positions (bohr) and forces (hartree/bohr, ±0.00018); atoms in the order of the SMILES, hydrogens last

**C#C[C@@H]1C(=O)OC[C@@H]1c1cccs1**

Energy above the relaxed shape: 0.1835 hartree

Positions:
C1 -3.015 -4.237 1.265
C2 -3.076 -1.945 1.166
C3 -2.605 1.120 1.743
C4 -4.854 2.083 0.167
O5 -7.211 2.225 1.388
O6 -4.403 2.719 -1.861
C7 -1.975 1.926 -2.500
C8 -0.636 2.124 -0.066
C9 1.851 0.529 0.108
C10 2.892 -1.475 -1.388
C11 5.287 -2.151 -0.599
C12 6.182 -0.864 1.363
S13 4.221 1.289 2.462
H14 -3.153 -6.228 0.973
H15 -2.729 1.539 3.611
H16 -1.768 0.217 -3.031
H17 -1.150 3.606 -3.517
H18 -0.344 3.872 0.631
H19 1.503 -2.159 -2.740
H20 6.058 -3.725 -1.799
H21 7.881 -1.230 2.243

Forces:
C1 -0.0047 0.0052 -0.0109
C2 0.0253 0.0516 0.0341
C3 -0.0462 -0.0870 -0.1058
C4 -0.2052 -0.0489 0.3350
O5 0.1272 -0.0032 -0.0771
O6 0.0116 0.0510 -0.2180
C7 0.0531 0.1735 0.0190
C8 0.0520 -0.0997 0.0445
C9 0.0329 0.0035 -0.0014
C10 -0.0753 0.0685 0.0292
C11 -0.0001 -0.0604 -0.0631
C12 0.0076 -0.0070 -0.0004
S13 -0.0483 0.0212 -0.0123
H14 0.0001 0.0027 0.0032
H15 0.0016 0.0104 0.0520
H16 -0.0010 -0.1168 -0.0594
H17 -0.0096 -0.0346 -0.0160
H18 0.0169 0.0674 0.0085
H19 0.0198 -0.0122 -0.0061
H20 0.0094 0.0180 0.0266
H21 0.0332 -0.0032 0.0182

Bond to hydrogen, length, relaxed length, force on H away from its neighbour:
C1–H14 2.017 2.007 -0.0031
C3–H15 1.918 2.055 0.0528
C7–H16 1.802 2.059 0.1282
C7–H17 2.130 2.051 -0.0234
C8–H18 1.904 2.065 0.0676
C10–H19 2.056 2.039 -0.0053
C11–H20 2.124 2.038 -0.0250
C12–H21 1.948 2.035 0.0378